Conformers, calculated (gas phase, atoms numbered as in the SMILES, hydrogens last, ±0.004 eV)

COC(=O)[C@H](O)CC(=O)CN:

conformer,shape,relative energy (eV)
1,C1-O2-C3-O4 4°; O2-C3-C5-O6 -147°; C3-C5-O6-H16 -72°; C3-C5-C7-C8 40°; C5-C7-C8-O9 -101°; hydrogen bond O6-H···N11 1.84 Å,0.000
2,C1-O2-C3-O4 -2°; O2-C3-C5-O6 -16°; C3-C5-O6-H16 -56°; C3-C5-C7-C8 61°; C5-C7-C8-O9 9°; hydrogen bond O6-H···O9 2.19 Å,0.006
3,C1-O2-C3-O4 -1°; O2-C3-C5-O6 -19°; C3-C5-O6-H16 -59°; C3-C5-C7-C8 60°; C5-C7-C8-O9 13°; hydrogen bond O6-H···O9 2.17 Å,0.034
4,C1-O2-C3-O4 -1°; O2-C3-C5-O6 -50°; C3-C5-O6-H16 55°; C3-C5-C7-C8 -66°; C5-C7-C8-O9 -40°,0.053

COC(=O)[C@H](O)CC(=O)CSC:

conformer,shape,relative energy (eV)
1,C1-O2-C3-O4 5°; O2-C3-C5-O6 172°; C3-C5-O6-H17 10°; C3-C5-C7-C8 56°; C5-C7-C8-O9 -27°; hydrogen bond O6-H···O4 2.04 Å,0.000
2,C1-O2-C3-O4 -2°; O2-C3-C5-O6 -17°; C3-C5-O6-H17 -54°; C3-C5-C7-C8 61°; C5-C7-C8-O9 4°; hydrogen bond O6-H···O9 2.24 Å,0.036
3,C1-O2-C3-O4 0°; O2-C3-C5-O6 180°; C3-C5-O6-H17 4°; C3-C5-C7-C8 -179°; C5-C7-C8-O9 79°; hydrogen bond O6-H···O4 2.04 Å,0.053
4,C1-O2-C3-O4 1°; O2-C3-C5-O6 176°; C3-C5-O6-H17 7°; C3-C5-C7-C8 -84°; C5-C7-C8-O9 -24°; hydrogen bond O6-H···O4 2.04 Å,0.056
5,C1-O2-C3-O4 6°; O2-C3-C5-O6 -159°; C3-C5-O6-H17 -54°; C3-C5-C7-C8 47°; C5-C7-C8-O9 -80°,0.062